Calculated positions (Å), relaxed molecules. Atoms in no particular order

23
C6H14NOP
C -2.06 -0.50 -0.33
H -1.68 -2.61 -2.45
H 1.02 -2.51 0.51
H 0.25 -1.38 1.63
H -1.43 0.20 -0.88
C 0.44 2.22 1.98
H 0.05 2.97 1.29
H 0.89 2.48 -0.79
H 2.38 2.26 0.11
H -2.30 -0.07 0.64
C 0.40 -1.62 0.57
P -1.25 -2.13 -0.12
H -2.99 -0.64 -0.88
H 1.47 2.46 2.24
O 0.34 0.91 1.43
C 1.00 0.62 0.27
H 2.10 1.33 -1.37
H -0.16 -3.34 -1.92
H -0.17 2.20 2.88
C 1.63 1.75 -0.49
H -0.21 -1.60 -2.28
N 1.05 -0.56 -0.18
C -0.77 -2.44 -1.86

SMILES: CO/C(C)=N\CP(C)C

23
C8H10N2O3
O 1.35 3.07 4.30
H 0.39 -2.91 -0.92
H -1.37 -2.85 -0.75
C -0.10 1.39 1.71
H -0.66 -3.06 -2.34
C -0.06 1.06 -0.67
H 0.09 1.48 -1.65
H 0.32 2.94 0.30
C -0.54 -2.56 -1.38
H -0.53 -0.33 2.90
C -0.38 -0.30 -0.51
O -0.03 2.24 2.81
C 0.07 1.89 0.43
C -0.54 -0.79 0.81
C -0.40 0.05 1.90
N -0.54 -1.13 -1.60
N 1.30 2.32 3.37
O 2.16 1.66 2.86
H 1.04 -0.46 -2.86
H -0.76 -1.83 0.98
C -0.04 -0.67 -2.88
H -0.22 -1.44 -3.62
H -0.56 0.23 -3.20

SMILES: CN(C)c1ccc(O[N+](=O)[O-])cc1

31
C14H14N2O
C -0.70 -0.89 -1.51
H -1.49 -1.73 -3.31
H 0.27 -0.67 -1.95
C 2.64 0.35 0.42
H -3.69 -2.27 -2.30
H -4.12 -1.72 0.07
N 4.07 -1.58 0.31
C -2.92 -1.80 -1.71
H -2.36 -0.62 1.43
C -0.83 3.81 0.61
C -3.16 -1.49 -0.38
O -1.22 2.05 2.18
C 0.11 0.14 0.66
H 2.57 1.43 0.43
H -0.12 4.04 -0.18
H -1.84 3.93 0.23
C 1.68 -1.82 0.50
C -0.69 2.40 1.15
N 0.09 1.57 0.39
H 0.83 -2.49 0.56
C -1.69 -1.49 -2.28
C -2.17 -0.88 0.39
C -0.94 -0.58 -0.17
H 3.12 -3.41 0.40
H -0.70 4.51 1.44
C 1.50 -0.44 0.51
C 2.96 -2.34 0.40
H 4.78 0.34 0.24
H -0.18 0.06 1.71
H 0.31 1.87 -0.55
C 3.88 -0.26 0.32

SMILES: CC(=O)N[C@@H](c1ccccc1)c1ccncc1

23
C8H13FO
H 0.19 -0.94 2.62
C 0.53 0.18 0.72
O 1.64 -1.79 1.53
H 0.06 -2.20 -0.61
H 0.45 -1.01 -1.85
C -0.31 -1.33 -1.14
C -0.68 -0.20 -0.18
H -1.65 -1.60 1.19
H -2.74 -0.78 0.08
C 1.77 0.51 -0.05
C -1.11 1.03 -0.97
H 2.33 -0.29 -0.51
H -0.30 1.39 -1.61
F 3.33 2.05 -0.85
C 2.22 1.76 -0.16
H -1.41 1.84 -0.31
C -1.85 -0.65 0.70
H -1.19 -1.62 -1.71
H -1.96 0.79 -1.61
H 1.76 2.63 0.27
H 0.22 1.06 1.30
H -2.08 0.09 1.46
C 0.82 -0.93 1.71

SMILES: CC(C)(C)[C@@H](C=O)/C=C/F